Calculated vibrations (isolated molecules, harmonic)

C=CCC(=C=O)C1CC1, C8H10O

Harmonic vibrations (cm^-1): 50, 67, 75, 125, 151, 205, 293, 408, 419, 463, 535, 620, 664, 746, 796, 837, 887, 921, 937, 950, 956, 1019, 1052, 1067, 1084, 1127, 1139, 1196, 1202, 1242, 1250, 1307, 1324, 1389, 1430, 1454, 1471, 1478, 1511, 1691, 2172, 3027, 3080, 3142, 3144, 3148, 3152, 3154, 3232, 3237, 3245
Zero-point energy: 99.0 kcal/mol
Entropy at 298.15 K (vibrations below 60 cm^-1 counted as 60): 408.3 J/(mol K)
Rotational constants (GHz): 2.009, 1.253, 0.841

C=C[C@H](OC/C=C/CCl)C(=C)C, C10H15ClO

Harmonic vibrations (cm^-1): 26, 34, 50, 72, 87, 90, 128, 161, 186, 204, 270, 283, 293, 325, 388, 454, 473, 504, 573, 614, 678, 728, 738, 809, 849, 924, 924, 949, 958, 981, 992, 1001, 1016, 1033, 1040, 1076, 1105, 1120, 1132, 1172, 1203, 1262, 1284, 1300, 1317, 1322, 1324, 1335, 1359, 1413, 1425, 1449, 1455, 1481, 1492, 1500, 1517, 1692, 1704, 1728, 2970, 2980, 3036, 3038, 3092, 3102, 3132, 3139, 3152, 3155, 3156, 3168, 3169, 3228, 3255
Zero-point energy: 142.6 kcal/mol
Entropy at 298.15 K (vibrations below 60 cm^-1 counted as 60): 508.7 J/(mol K)
Rotational constants (GHz): 1.589, 0.268, 0.248

O=C(O)C[SiH2]OCC1CC1, C6H12O3Si

Harmonic vibrations (cm^-1): 22, 44, 69, 92, 104, 128, 208, 223, 297, 353, 425, 473, 534, 560, 618, 660, 751, 769, 783, 795, 821, 841, 856, 900, 920, 944, 960, 968, 1042, 1052, 1081, 1094, 1142, 1146, 1177, 1204, 1212, 1228, 1233, 1306, 1369, 1383, 1444, 1449, 1473, 1513, 1522, 1805, 2229, 2286, 3008, 3067, 3090, 3136, 3147, 3153, 3183, 3227, 3242, 3776
Zero-point energy: 110.8 kcal/mol
Entropy at 298.15 K (vibrations below 60 cm^-1 counted as 60): 449.3 J/(mol K)
Rotational constants (GHz): 1.661, 0.784, 0.652

C[P@](CCN)c1ccc(N(CB(O)O)[C@H](Cl)C(N)=O)c([N+](=O)[O-])n1, C11H18BClN5O5P

Harmonic vibrations (cm^-1): 2, 23, 30, 38, 41, 47, 51, 62, 83, 89, 97, 114, 130, 137, 144, 178, 185, 187, 205, 208, 246, 256, 274, 302, 323, 330, 344, 353, 368, 373, 386, 411, 413, 449, 473, 482, 520, 535, 550, 601, 624, 643, 660, 665, 704, 711, 737, 749, 758, 769, 774, 792, 807, 820, 857, 870, 894, 899, 906, 910, 913, 973, 993, 1016, 1023, 1023, 1100, 1115, 1126, 1134, 1146, 1154, 1179, 1187, 1228, 1235, 1258, 1273, 1299, 1305, 1322, 1341, 1350, 1381, 1388, 1396, 1415, 1427, 1440, 1455, 1471, 1473, 1475, 1486, 1494, 1517, 1579, 1605, 1621, 1640, 1661, 1761, 3000, 3024, 3031, 3038, 3071, 3085, 3098, 3123, 3130, 3149, 3187, 3206, 3495, 3580, 3598, 3693, 3736, 3907
Zero-point energy: 200.3 kcal/mol
Entropy at 298.15 K (vibrations below 60 cm^-1 counted as 60): 735.1 J/(mol K)
Rotational constants (GHz): 0.321, 0.123, 0.112

CC(C)c1cnc(S(C)(=O)=O)nc1, C8H12N2O2S

Harmonic vibrations (cm^-1): 21, 39, 58, 126, 151, 206, 216, 234, 246, 261, 268, 330, 334, 344, 400, 458, 468, 512, 549, 572, 634, 647, 778, 805, 826, 914, 935, 957, 976, 977, 978, 997, 1053, 1085, 1142, 1167, 1178, 1211, 1242, 1271, 1296, 1350, 1355, 1356, 1384, 1407, 1425, 1434, 1445, 1454, 1459, 1493, 1500, 1512, 1517, 1598, 1624, 3036, 3036, 3040, 3070, 3110, 3115, 3122, 3124, 3167, 3172, 3175, 3196
Zero-point energy: 125.1 kcal/mol
Entropy at 298.15 K (vibrations below 60 cm^-1 counted as 60): 477.3 J/(mol K)
Rotational constants (GHz): 1.973, 0.346, 0.336

C/C=N/Cc1ccc(F)cc1, C9H10FN

Harmonic vibrations (cm^-1): 19, 50, 113, 156, 196, 266, 283, 346, 350, 421, 423, 497, 538, 576, 645, 714, 771, 830, 841, 853, 882, 925, 955, 981, 1019, 1036, 1071, 1094, 1113, 1165, 1176, 1230, 1248, 1263, 1317, 1324, 1366, 1393, 1421, 1450, 1484, 1488, 1494, 1552, 1645, 1660, 1733, 2985, 2998, 3041, 3055, 3105, 3154, 3179, 3200, 3216, 3216
Zero-point energy: 106.5 kcal/mol
Entropy at 298.15 K (vibrations below 60 cm^-1 counted as 60): 418.8 J/(mol K)
Rotational constants (GHz): 3.086, 0.472, 0.447